**Conformers (calculated, isolated molecules, atoms numbered as in the SMILES, hydrogens last, from a machine-learned potential, ±0.1 kcal/mol)**

C=C[C@H](C)CC1CC1:

conformer,shape,ΔE (kcal/mol)
1,C1-C2-C3-C4 -121°; C2-C3-C5-C6 -65°; C3-C5-C6-C7 -84°,0.00
2,C1-C2-C3-C4 -118°; C2-C3-C5-C6 -173°; C3-C5-C6-C7 150°,0.54
3,C1-C2-C3-C4 -120°; C2-C3-C5-C6 -174°; C3-C5-C6-C7 -162°,0.71
4,C1-C2-C3-C4 6°; C2-C3-C5-C6 -61°; C3-C5-C6-C7 -150°,0.85
5,C1-C2-C3-C4 3°; C2-C3-C5-C6 67°; C3-C5-C6-C7 92°,0.90

C=C[C@H](C)COC(C)=O:

conformer,shape,ΔE (kcal/mol)
1,C1-C2-C3-C4 -120°; C2-C3-C5-O6 -56°; C3-C5-O6-C7 -78°; C5-O6-C7-C8 177°,0.00
2,C1-C2-C3-C4 -122°; C2-C3-C5-O6 -62°; C3-C5-O6-C7 98°; C5-O6-C7-C8 -176°,0.02
3,C1-C2-C3-C4 -124°; C2-C3-C5-O6 179°; C3-C5-O6-C7 82°; C5-O6-C7-C8 -180°,0.24
4,C1-C2-C3-C4 -120°; C2-C3-C5-O6 -177°; C3-C5-O6-C7 -178°; C5-O6-C7-C8 -179°,0.33
5,C1-C2-C3-C4 -119°; C2-C3-C5-O6 -65°; C3-C5-O6-C7 176°; C5-O6-C7-C8 180°,0.48

C=C[C@H](C)CS(C)(=O)=O:

conformer,shape,ΔE (kcal/mol)
1,C1-C2-C3-C4 -117°; C2-C3-C5-S6 -74°; C3-C5-S6-C7 81°,0.00
2,C1-C2-C3-C4 -121°; C2-C3-C5-S6 -169°; C3-C5-S6-C7 168°,0.56
3,C1-C2-C3-C4 119°; C2-C3-C5-S6 -168°; C3-C5-S6-C7 167°,0.91
4,C1-C2-C3-C4 -118°; C2-C3-C5-S6 -155°; C3-C5-S6-C7 72°,0.99
5,C1-C2-C3-C4 1°; C2-C3-C5-S6 -79°; C3-C5-S6-C7 -178°,1.06

C=CC[C@H](C)C(C)=O:

conformer,shape,ΔE (kcal/mol)
1,C1-C2-C3-C4 113°; C2-C3-C4-C5 -177°; C3-C4-C6-C7 -150°,0.00
2,C1-C2-C3-C4 -111°; C2-C3-C4-C5 -175°; C3-C4-C6-C7 -114°,0.06
3,C1-C2-C3-C4 119°; C2-C3-C4-C5 -67°; C3-C4-C6-C7 -87°,0.48
4,C1-C2-C3-C4 118°; C2-C3-C4-C5 -68°; C3-C4-C6-C7 -156°,0.48
5,C1-C2-C3-C4 -116°; C2-C3-C4-C5 57°; C3-C4-C6-C7 177°,0.69